Acidities of C#Cc1coc(CC)n1, computed (gas phase, 298.15 K, ±2 kJ/mol)

ion formed	atom	deprotonation enthalpy (kJ/mol)
[C-]#Cc1coc(CC)n1	C	1553